**Conformers, computed (gas phase, atoms numbered as in the SMILES, hydrogens last, machine-learned potential, ±0.004 eV)**

**CC(=O)c1nc([N+](=O)[O-])n[nH]1**

conformer: shape | energy above the lowest (eV)
1: C1-C2-C4-N5 0°; N5-C6-N7-O8 -179° | 0.000
2: C1-C2-C4-N5 0°; N5-C6-N7-O8 0° | 0.030
3: C1-C2-C4-N5 -180°; N5-C6-N7-O8 -179° | 0.321

**CC(=O)c1nc2c(C(C)=O)c[nH]c2cc1Cl**

1: C1-C2-C4-N5 -22°; C6-C7-C8-C9 -1° | 0.000
2: C1-C2-C4-N5 120°; C6-C7-C8-C9 0° | 0.128
3: C1-C2-C4-N5 17°; C6-C7-C8-C9 -179° | 0.161

**CC(=O)c1nc2c(CCO)c(S(N)(=O)=O)c(C)cc2cc1C**

1: C1-C2-C4-N5 1°; C6-C7-C8-C9 90°; C7-C8-C9-O10 69°; C8-C9-O10-H30 51°; C7-C11-S12-N13 103°; hydrogen bond O10-H···O14 2.07 Å; hydrogen bond N13-H···O10 2.15 Å | 0.000
2: C1-C2-C4-N5 6°; C6-C7-C8-C9 71°; C7-C8-C9-O10 69°; C8-C9-O10-H30 178°; C7-C11-S12-N13 73°; hydrogen bond N13-H···O10 1.91 Å | 0.066
3: C1-C2-C4-N5 5°; C6-C7-C8-C9 81°; C7-C8-C9-O10 57°; C8-C9-O10-H30 -80°; C7-C11-S12-N13 98°; hydrogen bond N13-H···O10 2.13 Å | 0.099
4: C1-C2-C4-N5 -13°; C6-C7-C8-C9 90°; C7-C8-C9-O10 -60°; C8-C9-O10-H30 -22°; C7-C11-S12-N13 -113°; hydrogen bond O10-H···N5 2.03 Å | 0.146
5: C1-C2-C4-N5 -6°; C6-C7-C8-C9 -84°; C7-C8-C9-O10 78°; C8-C9-O10-H30 -14°; C7-C11-S12-N13 70°; hydrogen bond O10-H···N5 1.92 Å | 0.176

**CC(=O)c1nc2c(c(C(N)=O)c1C(=O)O)[C@@H](Cl)CC2**

1: C1-C2-C4-N5 -3°; C7-C8-C9-N10 -136°; C8-C9-N10-H23 -7°; C8-C12-C13-O14 -80°; C12-C13-O15-H25 179°; hydrogen bond N10-H···O14 2.09 Å | 0.000
2: C1-C2-C4-N5 -18°; C7-C8-C9-N10 -47°; C8-C9-N10-H23 -13°; C8-C12-C13-O14 -65°; C12-C13-O15-H25 180° | 0.066
3: C1-C2-C4-N5 4°; C7-C8-C9-N10 142°; C8-C9-N10-H23 180°; C8-C12-C13-O14 80°; C12-C13-O15-H25 -179°; hydrogen bond N10-H···O14 2.01 Å | 0.089
4: C1-C2-C4-N5 67°; C7-C8-C9-N10 -51°; C8-C9-N10-H23 -2°; C8-C12-C13-O14 -136°; C12-C13-O15-H25 -9°; hydrogen bond O15-H···O11 1.71 Å | 0.128
5: C1-C2-C4-N5 23°; C7-C8-C9-N10 63°; C8-C9-N10-H23 170°; C8-C12-C13-O14 57°; C12-C13-O15-H25 180° | 0.165

**CC(=O)c1nc2c(ccc3ccccc32)o1**

conformer: shape; energy above the lowest (eV)
1: C1-C2-C4-N5 0°; 0.000
2: C1-C2-C4-N5 180°; 0.105

**CC(=O)c1nc2nncnc2cc1/C=N/O**

conformer: shape | energy above the lowest (eV)
1: C1-C2-C4-N5 -21°; C12-C13-C14-N15 -24°; C14-N15-O16-H23 178° | 0.000
2: C1-C2-C4-N5 -57°; C12-C13-C14-N15 149°; C14-N15-O16-H23 -178° | 0.102